Distorted molecules, computed positions (Å) and forces (eV/Å, ±0.009). Atoms in the order of the SMILES, hydrogens last

CO/C(CC(N)=O)=N/CCCl

Energy above the relaxed shape: 0.58 eV

atom x y z Fx Fy Fz
C1 -1.25 1.75 1.68 0.02 0.02 0.00
O2 -1.47 0.57 0.92 -0.08 0.10 -0.07
C3 -0.45 0.18 0.12 0.41 -0.12 -0.17
C4 -0.81 -1.11 -0.57 0.04 -0.05 0.04
C5 -0.47 -2.32 0.29 -0.04 0.03 -0.01
N6 -1.13 -2.37 1.47 0.01 -0.02 -0.02
O7 0.32 -3.17 -0.07 0.01 -0.02 0.00
N8 0.61 0.85 0.08 1.17 0.04 0.37
C9 1.82 0.44 -0.69 -8.17 -1.17 -5.21
C10 1.87 1.37 -1.94 0.72 -0.16 0.76
Cl11 0.48 1.24 -3.06 0.16 -0.20 0.40
H12 -2.16 1.91 2.25 -0.02 0.00 0.01
H13 -0.39 1.63 2.34 0.00 0.00 0.00
H14 -1.05 2.59 1.02 -0.01 -0.01 0.01
H15 -0.28 -1.21 -1.51 0.02 0.00 0.00
H16 -1.88 -1.10 -0.77 -0.01 0.00 -0.01
H17 -1.67 -1.58 1.79 -0.01 0.01 0.01
H18 -0.89 -3.09 2.12 0.01 0.00 0.01
H19 1.63 -0.60 -1.12 0.78 0.95 0.74
H20 2.63 0.50 -0.18 4.99 0.46 3.38
H21 2.76 1.13 -2.51 0.00 0.10 -0.12
H22 1.90 2.40 -1.60 -0.02 0.05 -0.10

Bond to hydrogen, length, relaxed length, force on H away from its neighbour:
C1–H12 1.09 1.09 0.02
C1–H13 1.09 1.09 0.00
C1–H14 1.09 1.09 -0.02
C4–H15 1.08 1.08 0.01
C4–H16 1.09 1.09 0.01
N6–H17 1.01 1.01 0.02
N6–H18 1.00 1.00 0.01
C9–H19 1.14 1.09 -1.27
C9–H20 0.96 1.09 6.04
C10–H21 1.08 1.08 0.04
C10–H22 1.09 1.09 0.02

CNC(=O)[C@H](N)C(=O)O

Energy above the relaxed shape: 0.23 eV

atom x y z Fx Fy Fz
C1 2.14 1.12 1.14 0.02 -0.03 -0.03
N2 0.80 0.67 0.86 -0.14 -0.13 -0.02
C3 0.39 0.34 -0.36 -0.53 0.40 -0.54
O4 1.08 0.42 -1.38 0.13 -0.07 0.05
C5 -1.10 -0.08 -0.51 2.26 -3.60 3.60
N6 -1.72 -0.21 0.83 0.05 0.62 -0.83
C7 -1.12 -1.49 -1.18 -0.37 0.54 -0.37
O8 -1.83 -2.38 -0.79 0.22 0.13 0.09
O9 -0.36 -1.60 -2.26 0.09 -0.09 0.04
H10 2.57 1.50 0.21 0.00 -0.01 0.00
H11 2.77 0.31 1.50 0.01 -0.01 0.01
H12 2.12 1.91 1.88 -0.01 0.00 0.01
H13 0.13 0.49 1.59 -0.03 0.01 -0.01
H14 -1.54 0.57 -1.13 -1.58 2.24 -2.02
H15 -2.13 -1.14 0.92 0.02 0.01 -0.19
H16 -2.48 0.45 0.89 -0.13 0.00 0.20
H17 0.26 -0.83 -2.27 0.00 -0.01 0.00

Bond to hydrogen, length, relaxed length, force on H away from its neighbour:
C1–H10 1.09 1.09 0.00
C1–H11 1.09 1.09 0.02
C1–H12 1.08 1.08 0.01
N2–H13 1.01 1.01 0.01
C5–H14 1.00 1.09 3.40
N6–H15 1.02 1.02 -0.03
N6–H16 1.01 1.01 0.11
O9–H17 0.99 0.99 -0.01

C=C[C@H](OC/C=C/C(=O)OC)c1ccc(F)cc1

Energy above the relaxed shape: 9.08 eV

atom x y z Fx Fy Fz
C1 0.68 0.21 4.13 3.11 5.59 1.28
C2 0.73 1.05 2.99 -2.42 -11.26 2.22
C3 0.42 0.19 1.74 -2.02 5.31 -2.89
O4 0.09 -1.10 1.86 0.46 0.60 5.72
C5 -0.28 -1.77 0.82 -4.59 -2.43 -4.62
C6 -1.79 -1.29 0.23 11.80 0.15 -8.58
C7 -1.81 -0.98 -1.14 -5.07 -0.92 7.13
C8 -3.11 -0.53 -1.58 1.24 0.71 -2.08
O9 -4.02 -0.47 -0.80 -1.33 0.49 -1.54
O10 -3.01 -0.08 -3.01 1.51 -2.38 4.16
C11 -4.22 0.28 -3.48 -4.03 -1.52 11.99
C12 1.43 0.28 0.76 6.62 4.71 -7.78
C13 2.83 0.03 0.88 -6.40 -4.06 8.23
C14 3.77 0.07 0.02 5.00 1.48 -5.67
C15 3.67 0.78 -1.23 -4.59 -1.72 3.34
F16 4.63 0.65 -2.04 3.04 0.30 -2.66
C17 2.38 1.22 -1.60 1.86 -3.26 6.90
C18 1.37 1.08 -0.63 0.85 -2.92 3.78
H19 1.20 0.77 5.11 -1.88 -1.58 -2.25
H20 0.55 -0.85 4.29 -0.31 -0.04 -0.80
H21 0.91 2.00 2.92 1.09 4.89 -0.22
H22 -0.30 0.86 0.98 -0.27 -1.61 2.48
H23 -0.55 -2.78 1.14 0.56 -0.04 0.00
H24 0.44 -1.84 -0.04 -0.49 0.33 0.57
H25 -2.53 -1.33 0.78 -7.66 -0.26 5.67
H26 -1.02 -0.89 -1.68 5.07 0.32 -3.48
H27 -4.12 0.59 -4.30 1.65 5.22 -11.75
H28 -4.92 -0.53 -3.60 -0.49 -0.68 0.61
H29 -4.63 1.09 -2.72 0.06 -1.47 -1.90
H30 2.91 -0.63 1.89 0.84 1.53 -2.14
H31 4.71 -0.46 0.12 0.17 0.11 0.46
H32 2.13 1.77 -2.33 -1.19 3.50 -5.58
H33 0.45 1.46 -0.88 -2.25 0.90 -0.60

Bond to hydrogen, length, relaxed length, force on H away from its neighbour:
C1–H19 1.24 1.08 -3.27
C1–H20 1.08 1.08 -0.04
C2–H21 0.97 1.09 5.01
C3–H22 1.24 1.10 -2.23
C5–H23 1.09 1.09 -0.10
C5–H24 1.12 1.09 -0.77
C6–H25 0.92 1.08 9.53
C7–H26 0.96 1.08 6.15
C11–H27 0.88 1.09 12.94
C11–H28 1.08 1.09 0.76
C11–H29 1.18 1.09 -2.25
C13–H30 1.21 1.08 -2.57
C14–H31 1.08 1.08 0.14
C17–H32 0.95 1.08 6.64
C18–H33 1.03 1.09 2.50

C=C/C=C(\C(=O)S(C)(=O)=O)c1ccc(OC)cc1

Energy above the relaxed shape: 2.59 eV

atom x y z Fx Fy Fz
C1 3.95 0.18 3.08 -4.21 0.20 -1.90
C2 2.61 0.50 2.74 5.29 -4.14 -3.06
C3 2.00 -0.08 1.51 1.72 0.15 1.78
C4 0.75 0.12 1.11 -0.55 -0.91 -1.88
C5 -0.13 1.02 1.81 -0.55 1.09 3.17
O6 -0.14 1.18 3.04 -0.35 -0.05 -2.67
S7 -1.22 2.15 0.75 -5.86 -4.50 4.41
C8 -1.50 3.46 1.93 1.46 0.46 -1.69
O9 -2.55 1.38 0.57 4.05 2.73 0.35
O10 -0.46 2.59 -0.30 2.24 1.65 -3.79
C11 0.24 -0.49 -0.19 7.06 4.55 3.84
C12 -0.89 -1.01 -0.23 -10.21 -5.29 -1.00
C13 -1.41 -1.67 -1.42 2.64 1.65 1.40
C14 -0.55 -1.65 -2.51 -2.41 -0.68 0.09
O15 -0.88 -2.17 -3.68 -1.25 -1.62 -2.70
C16 -2.18 -2.79 -3.89 0.40 1.13 0.46
C17 0.67 -1.07 -2.51 2.67 2.29 3.85
C18 1.08 -0.44 -1.22 1.51 -1.91 -6.83
H19 4.42 0.59 3.89 0.77 0.88 1.66
H20 4.47 -0.56 2.53 0.40 -0.47 -0.56
H21 2.11 1.14 3.28 -2.57 3.19 2.75
H22 2.70 -0.70 0.93 -0.62 0.21 0.11
H23 -2.19 4.11 1.41 -0.04 0.53 -0.30
H24 -2.01 3.08 2.76 -0.44 -0.76 1.55
H25 -0.51 3.95 2.14 -1.12 -0.44 -0.07
H26 -1.60 -1.08 0.63 0.91 0.35 -0.57
H27 -2.34 -2.14 -1.44 -1.18 -0.46 0.10
H28 -2.30 -3.60 -3.19 0.00 -0.51 0.02
H29 -2.95 -2.06 -3.69 -0.21 0.21 0.18
H30 -2.34 -3.09 -4.93 0.84 0.00 0.43
H31 1.29 -1.14 -3.40 0.00 0.25 0.30
H32 2.09 -0.04 -1.26 -0.40 0.22 0.58

Bond to hydrogen, length, relaxed length, force on H away from its neighbour:
C1–H19 1.02 1.07 2.02
C1–H20 1.06 1.08 0.82
C2–H21 0.98 1.08 4.93
C3–H22 1.10 1.09 -0.57
C8–H23 1.08 1.09 0.49
C8–H24 1.05 1.09 1.72
C8–H25 1.12 1.08 -1.19
C12–H26 1.12 1.08 -1.04
C13–H27 1.04 1.07 1.26
C16–H28 1.08 1.08 0.40
C16–H29 1.08 1.10 0.33
C16–H30 1.09 1.09 -0.53
C17–H31 1.09 1.08 -0.26
C18–H32 1.09 1.08 -0.31

Fc1ccc(/C=C\[C@H]2CO2)cc1

Energy above the relaxed shape: 2.01 eV

atom x y z Fx Fy Fz
F1 0.22 4.42 -1.02 0.02 -1.33 0.25
C2 0.09 3.05 -0.94 0.02 0.06 -0.57
C3 -1.01 2.50 -1.68 1.69 -2.26 1.59
C4 -1.21 1.12 -1.66 5.16 1.77 3.03
C5 -0.25 0.28 -0.94 -4.07 -2.17 -1.26
C6 -0.50 -1.23 -0.92 0.80 0.87 1.72
C7 -0.29 -2.12 0.09 0.88 7.41 0.43
C8 0.18 -1.67 1.43 0.86 -1.56 0.36
C9 0.48 -2.69 2.48 1.26 7.78 0.07
O10 1.59 -1.99 1.74 -1.89 -0.92 0.74
C11 0.71 0.78 -0.22 3.49 6.03 0.62
C12 1.02 2.28 -0.26 -3.51 -2.34 -1.02
H13 -1.62 3.09 -2.25 -1.34 1.59 -1.09
H14 -1.90 0.61 -2.15 -3.45 -1.72 -2.42
H15 -0.82 -1.59 -1.84 -0.70 -0.84 -1.64
H16 -0.40 -3.07 -0.08 -0.73 -5.56 -0.92
H17 -0.09 -0.71 1.80 -0.22 0.41 -0.18
H18 0.30 -3.61 2.30 -0.63 -6.16 -1.38
H19 0.32 -2.33 3.49 0.40 -0.14 0.14
H20 1.48 0.26 0.25 0.71 -1.24 0.81
H21 1.74 2.76 0.32 1.25 0.31 0.70

Bond to hydrogen, length, relaxed length, force on H away from its neighbour:
C3–H13 1.02 1.07 2.32
C4–H14 0.99 1.09 4.50
C6–H15 1.04 1.08 1.96
C7–H16 0.97 1.09 5.68
C8–H17 1.06 1.08 0.36
C9–H18 0.95 1.08 6.32
C9–H19 1.08 1.08 0.02
C11–H20 1.04 1.08 1.51
C12–H21 1.04 1.08 1.40

c1ccn([C@H]2CO2)c1

Energy above the relaxed shape: 0.26 eV

atom x y z Fx Fy Fz
C1 -2.12 -0.07 -0.38 -0.03 -0.01 0.00
C2 -1.74 1.19 -0.93 0.07 -0.03 0.01
C3 -0.37 1.27 -0.84 -0.05 0.04 0.01
N4 0.09 0.11 -0.26 0.14 -0.02 0.22
C5 1.45 -0.14 0.07 0.69 -0.54 0.75
C6 1.91 -0.80 1.34 -5.84 -0.98 -2.48
O7 1.87 -1.48 0.02 0.33 0.54 0.59
C8 -0.98 -0.71 0.03 -0.02 -0.02 0.01
H9 -3.12 -0.47 -0.31 0.01 0.01 0.00
H10 -2.38 1.94 -1.35 -0.01 0.01 -0.01
H11 0.32 2.04 -1.13 0.00 -0.01 0.00
H12 2.11 0.59 -0.39 -0.02 0.00 -0.13
H13 2.81 -0.63 1.74 3.45 0.59 1.39
H14 1.06 -1.16 1.97 1.25 0.43 -0.37
H15 -0.82 -1.68 0.45 0.00 -0.01 0.01

Bond to hydrogen, length, relaxed length, force on H away from its neighbour:
C1–H9 1.08 1.08 -0.01
C2–H10 1.07 1.07 0.02
C3–H11 1.07 1.07 -0.01
C5–H12 1.09 1.09 0.04
C6–H13 1.00 1.08 3.76
C6–H14 1.12 1.09 -1.30
C8–H15 1.07 1.07 0.01

O=Cc1cccc(OP(=O)(O)O)c1

Energy above the relaxed shape: 1.41 eV

atom x y z Fx Fy Fz
O1 2.65 -1.93 -2.66 0.58 -0.13 0.36
C2 2.24 -1.69 -1.55 -2.50 1.54 -1.46
C3 1.26 -0.48 -1.34 2.43 -2.63 2.13
C4 1.02 0.37 -2.37 -2.83 2.82 2.00
C5 0.15 1.49 -2.01 0.99 -1.20 -1.21
C6 -0.34 1.63 -0.68 0.17 1.39 -5.30
C7 -0.04 0.73 0.23 0.36 -0.48 2.38
O8 -0.43 0.99 1.50 -2.59 -1.37 2.76
P9 -1.37 -0.16 2.32 1.85 2.61 -2.74
O10 -0.67 -1.40 2.47 0.40 -1.40 0.98
O11 -2.62 -0.28 1.35 0.17 1.05 0.77
O12 -1.71 0.71 3.58 -0.29 -0.36 0.36
C13 0.79 -0.29 -0.03 1.73 -4.15 0.96
H14 2.33 -2.38 -0.73 0.46 -0.27 0.74
H15 1.38 0.13 -3.31 0.60 0.03 -1.71
H16 -0.12 2.17 -2.86 0.09 -0.40 1.21
H17 -1.01 2.42 -0.54 -0.91 1.22 0.71
H18 -3.02 -1.14 1.41 -0.11 -0.42 0.02
H19 -1.29 0.40 4.40 -0.21 0.06 -0.64
H20 1.01 -1.09 0.85 -0.38 2.09 -2.34

Bond to hydrogen, length, relaxed length, force on H away from its neighbour:
C2–H14 1.08 1.11 0.78
C4–H15 1.03 1.07 1.76
C5–H16 1.12 1.08 -1.18
C6–H17 1.05 1.08 1.60
O11–H18 0.95 0.96 0.43
O12–H19 0.97 0.95 -0.65
C13–H20 1.21 1.08 -3.15

C[S@](=O)[C@@H]1CC[C@@H](C2CC2)C1=O

Energy above the relaxed shape: 0.33 eV

atom x y z Fx Fy Fz
C1 -1.92 -0.90 2.99 -0.10 0.50 -1.32
S2 -2.36 -1.11 1.24 0.03 0.89 0.07
O3 -1.54 -2.20 0.67 0.26 -0.56 0.00
C4 -1.62 0.46 0.55 -1.32 -0.33 1.39
C5 -1.90 0.49 -0.94 0.38 -1.40 0.21
C6 -0.57 0.86 -1.54 1.33 -1.37 -1.24
C7 0.47 0.16 -0.65 -0.83 -0.29 0.44
C8 1.87 0.59 -0.75 1.45 0.98 -1.04
C9 2.77 -0.01 -1.88 -0.69 0.63 2.10
C10 3.00 -0.32 -0.42 0.38 -0.51 0.36
C11 -0.13 0.43 0.72 0.62 -0.57 -0.71
O12 0.48 0.62 1.74 -0.06 0.16 0.43
H13 -2.26 -1.81 3.44 -0.26 -0.63 0.58
H14 -2.45 -0.03 3.36 0.03 -0.07 0.13
H15 -0.85 -0.80 3.05 0.40 0.08 0.21
H16 -2.09 1.24 1.16 0.15 0.00 -0.29
H17 -2.19 -0.52 -1.32 0.05 0.80 0.35
H18 -2.64 1.20 -1.18 -1.10 0.69 -0.35
H19 -0.40 1.90 -1.56 0.13 1.14 0.19
H20 -0.46 0.51 -2.57 -0.17 0.14 0.09
H21 0.40 -0.94 -0.81 -0.14 0.35 0.13
H22 2.02 1.66 -0.54 0.03 -0.43 -0.12
H23 2.31 -0.77 -2.43 -0.47 -0.85 -0.94
H24 3.48 0.62 -2.36 0.28 0.29 -0.28
H25 3.93 0.06 0.02 -0.49 0.14 -0.01
H26 2.72 -1.30 -0.01 0.12 0.21 -0.37

Bond to hydrogen, length, relaxed length, force on H away from its neighbour:
C1–H13 1.07 1.08 0.86
C1–H14 1.08 1.09 -0.03
C1–H15 1.08 1.09 0.42
C4–H16 1.10 1.10 -0.23
C5–H17 1.12 1.09 -0.86
C5–H18 1.05 1.08 1.32
C6–H19 1.05 1.09 1.14
C6–H20 1.09 1.09 -0.15
C7–H21 1.11 1.09 -0.36
C8–H22 1.10 1.08 -0.44
C9–H23 1.04 1.07 1.32
C9–H24 1.06 1.07 0.49
C10–H25 1.10 1.08 -0.37
C10–H26 1.10 1.07 -0.36